# Enthalpies of isomers (calculated, gas phase, 298.15 K, machine-learned potential, ±0.2 kcal/mol)

## C8H15N

isomer	ΔH relative to the lowest isomer listed (kcal/mol)
C/N=C(/C)CC1CCC1	0.9
C/N=C(\C)CC1CCC1	0.0

## C7H14BrNOS

isomer	ΔH relative to the lowest isomer listed (kcal/mol)
CO[C@H]1C[C@H](Br)CS[C@@H]1CN	2.0
CO[C@H]1C[C@@H](Br)CS[C@H]1CN	1.8
CO[C@H]1C[C@H](Br)CS[C@H]1CN	1.3
CO[C@H]1C[C@@H](Br)CS[C@@H]1CN	0.0

## C20H28N2S

isomer	ΔH relative to the lowest isomer listed (kcal/mol)
c1ccc2[nH]c(CCC[C@H]3CCCC[C@H]4CCSC[C@@H]34)nc2c1	0.5
c1ccc2[nH]c(CCC[C@H]3CCCC[C@@H]4CCSC[C@@H]34)nc2c1	0.5
c1ccc2[nH]c(CCC[C@H]3CCCC[C@@H]4CCSC[C@H]34)nc2c1	0.0
c1ccc2[nH]c(CCC[C@H]3CCCC[C@H]4CCSC[C@H]34)nc2c1	0.0

## C10H17N5

isomer	ΔH relative to the lowest isomer listed (kcal/mol)
CN[C@H]1CC[C@@H](NCc2ccnnn2)C1	0.4
CN[C@H]1CC[C@H](NCc2ccnnn2)C1	0.0